## Calculated electron affinities of radicals (isolated molecules, 298.15 K, machine-learned potential, ±1.8 kJ/mol)

radical	anion	electron affinity (kJ/mol)
[NH]CNC(=O)CF	[NH-]CNC(=O)CF	146.2
NCNC(=O)[CH]F	NCNC(=O)[CH-]F	152.0
NC[N]C(=O)CF	NC[N-]C(=O)CF	299.7